# Enthalpies of homolysis (calculated, gas phase, 298.15 K, from a machine-learned potential, ±2 kJ/mol)

## Cc1ccc2ccc(C(F)(F)F)cc2n1

| bond | radicals formed | enthalpy of homolysis (kJ/mol) |
| --- | --- | --- |
| C-H | [CH2]c1ccc2ccc(C(F)(F)F)cc2n1 + hydrogen atom, [H] | 380 |
| C-C | methyl radical, [CH3] + FC(F)(F)c1ccc2cc[c]nc2c1 | 418 |
| C-C | Cc1ccc2cc[c]cc2n1 + F[C](F)F | 462 |
| C-H | Cc1c[c]c2ccc(C(F)(F)F)cc2n1 + hydrogen atom, [H] | 471 |
| C-H | Cc1[c]cc2ccc(C(F)(F)F)cc2n1 + hydrogen atom, [H] | 472 |
| C-H | Cc1ccc2[c]cc(C(F)(F)F)cc2n1 + hydrogen atom, [H] | 474 |
| C-H | Cc1ccc2c[c]c(C(F)(F)F)cc2n1 + hydrogen atom, [H] | 479 |
| C-H | Cc1ccc2ccc(C(F)(F)F)[c]c2n1 + hydrogen atom, [H] | 487 |
| C-F | Cc1ccc2ccc([C](F)F)cc2n1 + fluorine atom, [F] | 495 |

## Cc1ccc2ccc(C)nc2c1

| bond | radicals formed | enthalpy of homolysis (kJ/mol) |
| --- | --- | --- |
| C-H | [CH2]c1ccc2ccc(C)nc2c1 + hydrogen atom, [H] | 373 |
| C-H | [CH2]c1ccc2ccc(C)cc2n1 + hydrogen atom, [H] | 379 |
| C-C | Cc1ccc2cc[c]nc2c1 + methyl radical, [CH3] | 414 |
| C-C | methyl radical, [CH3] + Cc1ccc2cc[c]cc2n1 | 433 |
| C-H | Cc1ccc2[c]cc(C)nc2c1 + hydrogen atom, [H] | 469 |
| C-H | Cc1c[c]c2ccc(C)nc2c1 + hydrogen atom, [H] | 471 |
| C-H | Cc1ccc2c[c]c(C)nc2c1 + hydrogen atom, [H] | 471 |
| C-H | Cc1[c]cc2ccc(C)nc2c1 + hydrogen atom, [H] | 472 |
| C-H | Cc1[c]c2nc(C)ccc2cc1 + hydrogen atom, [H] | 480 |

## Cc1ccc2ccc(C3CC3)cc2n1

| bond | radicals formed | enthalpy of homolysis (kJ/mol) |
| --- | --- | --- |
| C-H | [CH2]c1ccc2ccc(C3CC3)cc2n1 + hydrogen atom, [H] | 379 |
| C-H | Cc1ccc2ccc([C]3CC3)cc2n1 + hydrogen atom, [H] | 406 |
| C-C | methyl radical, [CH3] + [c]1ccc2ccc(C3CC3)cc2n1 | 414 |
| C-H | Cc1ccc2ccc(C3[CH]C3)cc2n1 + hydrogen atom, [H] | 453 |
| C-H | Cc1c[c]c2ccc(C3CC3)cc2n1 + hydrogen atom, [H] | 469 |
| C-H | Cc1ccc2c[c]c(C3CC3)cc2n1 + hydrogen atom, [H] | 470 |
| C-H | Cc1ccc2[c]cc(C3CC3)cc2n1 + hydrogen atom, [H] | 471 |
| C-H | Cc1[c]cc2ccc(C3CC3)cc2n1 + hydrogen atom, [H] | 472 |
| C-C | Cc1ccc2cc[c]cc2n1 + [CH]1CC1 | 473 |
| C-H | Cc1ccc2ccc(C3CC3)[c]c2n1 + hydrogen atom, [H] | 479 |

## Cc1ccc2ccc(CN)cc2n1

| bond | radicals formed | enthalpy of homolysis (kJ/mol) |
| --- | --- | --- |
| C-N | [CH2]c1ccc2ccc(C)nc2c1 + amino radical, [NH2] | 304 |
| C-H | Cc1ccc2ccc([CH]N)cc2n1 + hydrogen atom, [H] | 334 |
| C-H | [CH2]c1ccc2ccc(CN)cc2n1 + hydrogen atom, [H] | 379 |
| C-C | Cc1ccc2cc[c]cc2n1 + [CH2]N | 400 |
| C-C | methyl radical, [CH3] + NCc1ccc2cc[c]nc2c1 | 414 |
| N-H | Cc1ccc2ccc(C[NH])cc2n1 + hydrogen atom, [H] | 420 |
| C-H | Cc1c[c]c2ccc(CN)cc2n1 + hydrogen atom, [H] | 469 |
| C-H | Cc1ccc2[c]cc(CN)cc2n1 + hydrogen atom, [H] | 471 |
| C-H | Cc1[c]cc2ccc(CN)cc2n1 + hydrogen atom, [H] | 471 |
| C-H | Cc1ccc2c[c]c(CN)cc2n1 + hydrogen atom, [H] | 472 |
| C-H | Cc1ccc2ccc(CN)[c]c2n1 + hydrogen atom, [H] | 480 |

## Cc1ccc2ccc(CO)cc2n1

| bond | radicals formed | enthalpy of homolysis (kJ/mol) |
| --- | --- | --- |
| C-O | [CH2]c1ccc2ccc(C)nc2c1 + hydroxyl radical, [OH] | 339 |
| C-H | Cc1ccc2ccc([CH]O)cc2n1 + hydrogen atom, [H] | 346 |
| C-H | [CH2]c1ccc2ccc(CO)cc2n1 + hydrogen atom, [H] | 380 |
| C-C | methyl radical, [CH3] + OCc1ccc2cc[c]nc2c1 | 415 |
| C-C | Cc1ccc2cc[c]cc2n1 + [CH2]O | 417 |
| O-H | Cc1ccc2ccc(C[O])cc2n1 + hydrogen atom, [H] | 441 |
| C-H | Cc1c[c]c2ccc(CO)cc2n1 + hydrogen atom, [H] | 470 |
| C-H | Cc1ccc2[c]cc(CO)cc2n1 + hydrogen atom, [H] | 471 |
| C-H | Cc1[c]cc2ccc(CO)cc2n1 + hydrogen atom, [H] | 472 |
| C-H | Cc1ccc2c[c]c(CO)cc2n1 + hydrogen atom, [H] | 476 |
| C-H | Cc1ccc2ccc(CO)[c]c2n1 + hydrogen atom, [H] | 481 |

## Cc1ccc2ccc(Cc3ccccc3)cc2n1

| bond | radicals formed | enthalpy of homolysis (kJ/mol) |
| --- | --- | --- |
| C-H | Cc1ccc2ccc([CH]c3ccccc3)cc2n1 + hydrogen atom, [H] | 346 |
| C-C | [CH2]c1ccc2ccc(C)nc2c1 + phenyl radical, [c]1ccccc1 | 378 |
| C-H | [CH2]c1ccc2ccc(Cc3ccccc3)cc2n1 + hydrogen atom, [H] | 379 |
| C-C | Cc1ccc2cc[c]cc2n1 + benzyl radical, [CH2]c1ccccc1 | 382 |
| C-C | methyl radical, [CH3] + [c]1ccc2ccc(Cc3ccccc3)cc2n1 | 414 |
| C-H | Cc1c[c]c2ccc(Cc3ccccc3)cc2n1 + hydrogen atom, [H] | 469 |
| C-H | Cc1ccc2ccc(Cc3c[c]ccc3)cc2n1 + hydrogen atom, [H] | 471 |
| C-H | Cc1ccc2ccc(Cc3[c]cccc3)cc2n1 + hydrogen atom, [H] | 471 |
| C-H | Cc1ccc2[c]cc(Cc3ccccc3)cc2n1 + hydrogen atom, [H] | 471 |
| C-H | Cc1[c]cc2ccc(Cc3ccccc3)cc2n1 + hydrogen atom, [H] | 471 |
| C-H | Cc1ccc2ccc(Cc3cc[c]cc3)cc2n1 + hydrogen atom, [H] | 472 |
| C-H | Cc1ccc2c[c]c(Cc3ccccc3)cc2n1 + hydrogen atom, [H] | 474 |
| C-H | Cc1ccc2ccc(Cc3ccccc3)[c]c2n1 + hydrogen atom, [H] | 480 |

## Cc1ccc2ccc(Cc3ccccc3)nc2c1

| bond | radicals formed | enthalpy of homolysis (kJ/mol) |
| --- | --- | --- |
| C-H | Cc1ccc2ccc([CH]c3ccccc3)nc2c1 + hydrogen atom, [H] | 352 |
| C-C | Cc1ccc2cc[c]nc2c1 + benzyl radical, [CH2]c1ccccc1 | 363 |
| C-H | [CH2]c1ccc2ccc(Cc3ccccc3)nc2c1 + hydrogen atom, [H] | 373 |
| C-C | [CH2]c1ccc2ccc(C)cc2n1 + phenyl radical, [c]1ccccc1 | 385 |
| C-C | methyl radical, [CH3] + [c]1ccc2ccc(Cc3ccccc3)nc2c1 | 434 |
| C-H | Cc1ccc2[c]cc(Cc3ccccc3)nc2c1 + hydrogen atom, [H] | 469 |
| C-H | Cc1ccc2ccc(Cc3c[c]ccc3)nc2c1 + hydrogen atom, [H] | 470 |
| C-H | Cc1ccc2ccc(Cc3[c]cccc3)nc2c1 + hydrogen atom, [H] | 470 |
| C-H | Cc1c[c]c2ccc(Cc3ccccc3)nc2c1 + hydrogen atom, [H] | 471 |
| C-H | Cc1[c]cc2ccc(Cc3ccccc3)nc2c1 + hydrogen atom, [H] | 472 |
| C-H | Cc1ccc2ccc(Cc3cc[c]cc3)nc2c1 + hydrogen atom, [H] | 472 |
| C-H | Cc1ccc2c[c]c(Cc3ccccc3)nc2c1 + hydrogen atom, [H] | 473 |
| C-H | Cc1[c]c2nc(Cc3ccccc3)ccc2cc1 + hydrogen atom, [H] | 480 |

## Cc1ccc2ccc(Cl)nc2c1

| bond | radicals formed | enthalpy of homolysis (kJ/mol) |
| --- | --- | --- |
| C-H | [CH2]c1ccc2ccc(Cl)nc2c1 + hydrogen atom, [H] | 373 |
| C-Cl | Cc1ccc2cc[c]nc2c1 + chlorine atom, [Cl] | 387 |
| C-C | methyl radical, [CH3] + Clc1ccc2cc[c]cc2n1 | 435 |
| C-H | Cc1ccc2[c]cc(Cl)nc2c1 + hydrogen atom, [H] | 472 |
| C-H | Cc1c[c]c2ccc(Cl)nc2c1 + hydrogen atom, [H] | 472 |
| C-H | Cc1[c]cc2ccc(Cl)nc2c1 + hydrogen atom, [H] | 473 |
| C-H | Cc1ccc2c[c]c(Cl)nc2c1 + hydrogen atom, [H] | 480 |
| C-H | Cc1[c]c2nc(Cl)ccc2cc1 + hydrogen atom, [H] | 482 |